Conformers of CCOC(=O)[C@H](O)N(C)C, calculated (gas phase, atoms numbered as in the SMILES, hydrogens last, ±0.004 eV)

conformer: shape, ΔE (eV)
1: C1-C2-O3-C4 82°; C2-O3-C4-O5 2°; O3-C4-C6-O7 -165°; C4-C6-O7-H17 -17°; C4-C6-N8-C9 64°; hydrogen bond O7-H···O5 2.06 Å, 0.000
2: C1-C2-O3-C4 179°; C2-O3-C4-O5 1°; O3-C4-C6-O7 -166°; C4-C6-O7-H17 -15°; C4-C6-N8-C9 64°; hydrogen bond O7-H···O5 2.06 Å, 0.001
3: C1-C2-O3-C4 176°; C2-O3-C4-O5 1°; O3-C4-C6-O7 -171°; C4-C6-O7-H17 -11°; C4-C6-N8-C9 -173°; hydrogen bond O7-H···O5 2.04 Å, 0.003
4: C1-C2-O3-C4 -83°; C2-O3-C4-O5 0°; O3-C4-C6-O7 -168°; C4-C6-O7-H17 -14°; C4-C6-N8-C9 63°; hydrogen bond O7-H···O5 2.05 Å, 0.009
5: C1-C2-O3-C4 82°; C2-O3-C4-O5 1°; O3-C4-C6-O7 -166°; C4-C6-O7-H17 -11°; C4-C6-N8-C9 -81°; hydrogen bond O7-H···O5 2.05 Å, 0.072